**Computed isomers (isolated molecules, 298.15 K, ±0.3 kcal/mol)**

C6H12OSi:

isomer: ΔH relative to the lowest isomer listed (kcal/mol)
CC(=O)C/C=C(\C)[SiH3]: 0.0
OC[C@@H]1CCC=C1[SiH3]: 0.3
C=C([SiH3])/C=C/CCO: 14.6
C#CC[SiH2]CCCO: 22.6

C12H11N5O4S2:

C=C[C@@H]1NCN[C@H]1OC(=O)c1nc(C(=O)Oc2cnsn2)cs1: 0.0
C=C[C@@H]1NCN[C@@H]1OC(=O)c1nc(C(=O)Oc2cnsn2)cs1: 0.7

C11H15BFN3O3:

CN[C@@H](B(O)O)c1c(F)cccc1[C@H](O)NC#CN: 0.0
CN[C@@H](B(O)O)c1c(F)cccc1[C@@H](O)NC#CN: 0.9

C16H17NO2:

O/N=C/c1cccc2cc(C[C@@H]3CCCO3)ccc12: 0.0
O/N=C\c1cccc2cc(C[C@@H]3CCCO3)ccc12: 2.2